## Bond strengths, calculated (isolated molecules, 298.15 K, ±0.4 kcal/mol)

### FC(F)(F)C1C=COC1

bond: radicals formed | bond dissociation enthalpy (kcal/mol)
C-F: [F] + F[C](F)C1C=COC1 | 127.9
C-C: F[C](F)F + [CH]1C=COC1 | 82.8
C-H: FC(F)(F)[C]1C=COC1 + [H] | 83.9
C-H: FC(F)(F)C1[C]=COC1 + [H] | 120.1
C-H: FC(F)(F)C1C=[C]OC1 + [H] | 116.9
C-H: FC(F)(F)C1[CH]OC=C1 + [H] | 94.8

### FC1C=COC1

C-F: [F] + [CH]1C=COC1 | 98.3
C-H: F[C]1C=COC1 + [H] | 90.2
C-H: FC1[C]=COC1 + [H] | 119.9
C-H: FC1C=[C]OC1 + [H] | 116.2
C-H: FC1[CH]OC=C1 + [H] | 95.2